**Tautomeric equilibria, calculated (gas phase, 298.15 K, machine-learned potential, ±0.3 kcal/mol)**

tautomer A: tautomer B; ΔH (A to B) (kcal/mol); ΔG (A to B) (kcal/mol)
- C=NC(=O)CCCl: C=NC(O)=CCCl; 12.8; 13.1
- C=NC(=O)CCOC: C=NC(O)=CCOC; 10.2; 11.3
- C=NC(=O)CCl: C=NC(O)=CCl; 8.3; 9.5
- C=NC(=O)CF: C=NC(O)=CF; 9.7; 10.8